## Computed enthalpies of isomers (isolated molecules, 298.15 K)

### C11H17N3O4S2 (±0.9 kcal/mol)

isomer: relative enthalpy (kcal/mol)
CC(C)(C)[C@H]1N[C@H](C(=O)O)C[C@@H]1S(=O)(=O)c1ncns1: 0.0
CN[C@H]1CCS[C@H](S(=O)(=O)COC(=O)c2cnc[nH]2)C1: 7.5
O=S(=O)(N[C@H]1CCC[C@@H]1CO)[C@@H]1CCOc2nsnc21: 8.9
CS(=O)(=O)[C@]1(S(=O)(=O)Nc2ccncc2)CC[C@H](N)C1: 9.9
CS(=O)(=O)[C@H](OC(=O)C1CCCCC1)Sc1nc[nH]n1: 10.0
CS(=O)(=O)[C@H]1[C@H](CO)CCS[C@H]1[C@@H](O)c1ccnnn1: 51.5

### C10H15NO3 (±0.6 kcal/mol)

CC(=O)N[C@H]1CCC=C[C@@H]1OC(C)=O: 0.0
C=C[C@H](CC(=O)O)C[C@H](C=C)C(N)=O: 14.5
C=C[C@H](C[C@@H](C=C)C(=O)O)NC(C)=O: 16.6
C=C[C@@H](C[C@@H](C=C)C(N)=O)OC(C)=O: 20.7
C=C[C@H](OC(=O)CNC(C)=O)C(=C)C: 24.7
C=C[C@H](C[C@@H](C=C)C(=O)OC)C(N)=O: 25.9

### C9H10F3NOSi (±0.2 kcal/mol)

O/N=C(\[SiH3])Cc1ccc(C(F)(F)F)cc1: 0.0
O/N=C(/[SiH3])Cc1ccc(C(F)(F)F)cc1: 0.9

### C5H8F2OS (±0.19 kcal/mol)

CSC/C(O)=C/C(F)F: 0.0
CSC/C(O)=C\C(F)F: 2.0

### C10H13BN2O2 (±0.2 kcal/mol)

C=C[C@H](N/C=C\B(O)O)c1ccncc1: 0.0
C=C[C@H](N/C=C/B(O)O)c1ccncc1: 0.5

### C15H16F2N4O2 (±0.3 kcal/mol)

C#C[C@H]1Cc2ncncc2N[C@@H]2[C@H](C(F)F)CCC[C@]12[N+](=O)[O-]: 0.0
C#C[C@H]1Cc2ncncc2N[C@H]2[C@@H](C(F)F)CCC[C@@]12[N+](=O)[O-]: 1.4
C#C[C@H]1Cc2ncncc2N[C@H]2[C@H](C(F)F)CCC[C@@]12[N+](=O)[O-]: 4.4
C#C[C@H]1Cc2ncncc2N[C@H]2[C@@H](C(F)F)CCC[C@]12[N+](=O)[O-]: 6.9

### C5H10N2O2 (±0.19 kcal/mol)

NC(=O)C/C=N/CCO: 0.0
NC(=O)C/C=N\CCO: 2.6

### C5H4F3N (±0.19 kcal/mol)

N#C/C=C\CC(F)(F)F: 0.0
N#C/C=C/CC(F)(F)F: 0.6